**Conformers of NN[C@]1(CSc2cccnc2)C[C@@H]2NCCC[C@@H]2CN1, computed (gas phase, atoms numbered as in the SMILES, hydrogens last, ±0.004 eV)**

| conformer | shape | ΔE (eV) |
| --- | --- | --- |
| 1 | H21-N1-N2-C3 -149°; N1-N2-C3-C4 64°; N2-C3-C4-S5 60°; C3-C4-S5-C6 92°; C4-S5-C6-C7 -124°; hydrogen bond N14-H···N20 2.20 Å | 0.000 |
| 2 | H21-N1-N2-C3 32°; N1-N2-C3-C4 67°; N2-C3-C4-S5 63°; C3-C4-S5-C6 -85°; C4-S5-C6-C7 -73° | 0.005 |
| 3 | H21-N1-N2-C3 82°; N1-N2-C3-C4 177°; N2-C3-C4-S5 -62°; C3-C4-S5-C6 -95°; C4-S5-C6-C7 -60°; hydrogen bond N14-H···N20 2.26 Å | 0.028 |
| 4 | H21-N1-N2-C3 -89°; N1-N2-C3-C4 -169°; N2-C3-C4-S5 -62°; C3-C4-S5-C6 85°; C4-S5-C6-C7 -106° | 0.054 |
| 5 | H21-N1-N2-C3 147°; N1-N2-C3-C4 55°; N2-C3-C4-S5 54°; C3-C4-S5-C6 80°; C4-S5-C6-C7 -116° | 0.101 |